Conformers (calculated, gas phase, atoms numbered as in the SMILES, hydrogens last, machine-learned potential, ±0.1 kcal/mol)

**c1nncc(/N=N/c2cncs2)n1**

{"conformer": "1", "shape": "C4-C5-N6-N7 153°; N6-N7-C8-C9 180°", "relative_energy_kcal_per_mol": 0.00}
{"conformer": "2", "shape": "C4-C5-N6-N7 177°; N6-N7-C8-C9 -180°", "relative_energy_kcal_per_mol": 0.18}
{"conformer": "3", "shape": "C4-C5-N6-N7 -22°; N6-N7-C8-C9 1°", "relative_energy_kcal_per_mol": 2.66}
{"conformer": "4", "shape": "C4-C5-N6-N7 149°; N6-N7-C8-C9 -3°", "relative_energy_kcal_per_mol": 3.59}

17
c1nncc(/N=N/c2cncs2)n1 conformer 1, 0.00 kcal/mol
C -0.527 -3.427 -0.799
N 0.013 -3.780 -1.961
N 0.748 -2.874 -2.610
C 0.894 -1.677 -2.062
C 0.284 -1.355 -0.847
N 0.514 -0.053 -0.332
N -0.425 0.356 0.397
C -0.210 1.607 0.937
C -1.106 2.247 1.755
N -0.720 3.476 2.200
C 0.461 3.765 1.721
S 1.196 2.590 0.705
N -0.432 -2.242 -0.186
H -1.103 -4.194 -0.301
H 1.500 -0.960 -2.597
H -2.057 1.829 2.045
H 0.970 4.691 1.937

17
c1nncc(/N=N/c2cncs2)n1 conformer 2, 0.18 kcal/mol
C -3.155 -0.302 -1.625
N -3.673 -1.528 -1.550
N -2.982 -2.457 -0.891
C -1.822 -2.110 -0.351
C -1.324 -0.810 -0.466
N -0.071 -0.561 0.157
N 0.357 0.607 -0.030
C 1.568 0.858 0.576
C 2.217 2.066 0.511
N 3.402 2.132 1.180
C 3.649 0.981 1.749
S 2.485 -0.263 1.525
N -1.999 0.122 -1.112
H -3.751 0.421 -2.164
H -1.275 -2.875 0.180
H 1.837 2.922 -0.023
H 4.537 0.796 2.334

17
c1nncc(/N=N/c2cncs2)n1 conformer 3, 2.66 kcal/mol
C 0.777 -3.485 -1.324
N 1.406 -3.996 -0.273
N 1.616 -3.198 0.779
C 1.169 -1.954 0.727
C 0.496 -1.472 -0.405
N 0.014 -0.141 -0.533
N -0.150 0.409 0.587
C -0.608 1.721 0.497
C -0.928 2.506 -0.587
N -1.353 3.761 -0.283
C -1.358 3.936 1.015
S -0.856 2.598 1.955
N 0.309 -2.237 -1.459
H 0.634 -4.158 -2.157
H 1.354 -1.330 1.587
H -0.863 2.181 -1.612
H -1.658 4.859 1.486

17
c1nncc(/N=N/c2cncs2)n1 conformer 4, 3.59 kcal/mol
C 0.575 2.966 -1.919
N -0.426 3.830 -1.791
N -1.412 3.525 -0.944
C -1.336 2.381 -0.281
C -0.269 1.500 -0.472
N -0.259 0.308 0.299
N 0.296 -0.645 -0.302
C 0.359 -1.815 0.452
C -0.026 -2.102 1.741
N 0.204 -3.381 2.142
C 0.759 -4.064 1.171
S 1.041 -3.211 -0.283
N 0.718 1.791 -1.295
H 1.359 3.258 -2.603
H -2.138 2.156 0.407
H -0.478 -1.392 2.414
H 1.030 -5.104 1.263

**CC#Cc1cc(P(C)C)no1**

{"conformer": "1", "shape": "C5-C6-P7-C8 -172°", "relative_energy_kcal_per_mol": 0.00}
{"conformer": "2", "shape": "C5-C6-P7-C8 -130°", "relative_energy_kcal_per_mol": 0.69}

**C=C(C)C=C=CCC1CCC1**

{"conformer": "1", "shape": "C1-C2-C4-C5 179°; C5-C6-C7-C8 114°; C6-C7-C8-C9 -174°", "relative_energy_kcal_per_mol": 0.00}
{"conformer": "2", "shape": "C1-C2-C4-C5 -180°; C5-C6-C7-C8 -111°; C6-C7-C8-C9 68°", "relative_energy_kcal_per_mol": 0.38}
{"conformer": "3", "shape": "C1-C2-C4-C5 179°; C5-C6-C7-C8 118°; C6-C7-C8-C9 171°", "relative_energy_kcal_per_mol": 0.55}
{"conformer": "4", "shape": "C1-C2-C4-C5 179°; C5-C6-C7-C8 104°; C6-C7-C8-C9 48°", "relative_energy_kcal_per_mol": 1.17}
{"conformer": "5", "shape": "C1-C2-C4-C5 -178°; C5-C6-C7-C8 57°; C6-C7-C8-C9 175°", "relative_energy_kcal_per_mol": 1.43}

**C=C[C@@H](C[C@@H](C=C)C(=C)C)C(N)=O**

{"conformer": "1", "shape": "C1-C2-C3-C4 122°; C2-C3-C4-C5 -68°; C3-C4-C5-C6 174°; C4-C5-C6-C7 141°; C4-C5-C8-C9 127°", "relative_energy_kcal_per_mol": 0.00}
{"conformer": "2", "shape": "C1-C2-C3-C4 -15°; C2-C3-C4-C5 -71°; C3-C4-C5-C6 179°; C4-C5-C6-C7 -120°; C4-C5-C8-C9 124°", "relative_energy_kcal_per_mol": 1.06}
{"conformer": "3", "shape": "C1-C2-C3-C4 117°; C2-C3-C4-C5 47°; C3-C4-C5-C6 58°; C4-C5-C6-C7 -125°; C4-C5-C8-C9 -20°", "relative_energy_kcal_per_mol": 1.38}
{"conformer": "4", "shape": "C1-C2-C3-C4 119°; C2-C3-C4-C5 76°; C3-C4-C5-C6 175°; C4-C5-C6-C7 -118°; C4-C5-C8-C9 119°", "relative_energy_kcal_per_mol": 2.13}
{"conformer": "5", "shape": "C1-C2-C3-C4 -5°; C2-C3-C4-C5 -176°; C3-C4-C5-C6 62°; C4-C5-C6-C7 -121°; C4-C5-C8-C9 115°", "relative_energy_kcal_per_mol": 2.13}

**N#C[C@H](CC(N)=O)OC(F)(F)F**

{"conformer": "1", "shape": "C2-C3-C4-C5 168°; C3-C4-C5-N6 145°; C4-C5-N6-H16 -10°; C2-C3-O8-C9 -88°; C3-O8-C9-F10 58°", "relative_energy_kcal_per_mol": 0.00}
{"conformer": "2", "shape": "C2-C3-C4-C5 68°; C3-C4-C5-N6 -144°; C4-C5-N6-H16 12°; C2-C3-O8-C9 -91°; C3-O8-C9-F10 177°", "relative_energy_kcal_per_mol": 0.62}
{"conformer": "3", "shape": "C2-C3-C4-C5 167°; C3-C4-C5-N6 145°; C4-C5-N6-H16 -18°; C2-C3-O8-C9 76°; C3-O8-C9-F10 78°", "relative_energy_kcal_per_mol": 2.14}

17
N#C[C@H](CC(N)=O)OC(F)(F)F conformer 1, 0.00 kcal/mol
N 2.046 -2.262 1.641
C 1.422 -1.400 1.190
C 0.572 -0.341 0.622
C -0.800 -0.884 0.277
C -1.736 0.273 -0.031
N -2.653 0.036 -0.998
O -1.676 1.312 0.594
O 1.134 0.145 -0.601
C 2.025 1.153 -0.475
F 3.050 0.820 0.309
F 2.480 1.434 -1.679
F 1.475 2.247 0.043
H 0.464 0.476 1.336
H -1.198 -1.419 1.139
H -0.713 -1.588 -0.550
H -2.610 -0.780 -1.574
H -3.283 0.778 -1.245

17
N#C[C@H](CC(N)=O)OC(F)(F)F conformer 2, 0.62 kcal/mol
N -1.025 1.503 -2.094
C -0.788 0.705 -1.294
C -0.412 -0.275 -0.259
C 0.899 0.122 0.396
C 0.696 1.390 1.207
N 1.734 2.258 1.207
O -0.326 1.571 1.838
O -0.212 -1.561 -0.854
C -1.308 -2.347 -0.900
F -0.984 -3.453 -1.535
F -1.742 -2.667 0.322
F -2.324 -1.763 -1.532
H -1.194 -0.310 0.498
H 1.184 -0.675 1.082
H 1.678 0.224 -0.358
H 2.503 2.156 0.575
H 1.621 3.125 1.701

17
N#C[C@H](CC(N)=O)OC(F)(F)F conformer 3, 2.14 kcal/mol
N 1.372 -2.913 -1.465
C 0.663 -2.136 -0.989
C -0.259 -1.127 -0.439
C 0.096 0.268 -0.931
C -1.043 1.227 -0.622
N -0.670 2.490 -0.304
O -2.200 0.876 -0.727
O -0.369 -1.257 0.984
C 0.632 -0.803 1.760
F 0.602 0.533 1.893
F 0.491 -1.328 2.958
F 1.840 -1.111 1.289
H -1.266 -1.355 -0.782
H 1.057 0.600 -0.546
H 0.180 0.211 -2.017
H 0.270 2.692 -0.025
H -1.396 3.132 -0.037

**CC[C@H]1CCC[C@@H](N)N1**

{"conformer": "1", "shape": "C1-C2-C3-C4 176°; C6-C7-N8-H23 55°; C2 on C3 equatorial; N8 on C7 equatorial", "relative_energy_kcal_per_mol": 0.00}
{"conformer": "2", "shape": "C1-C2-C3-C4 175°; C6-C7-N8-H23 -174°; C2 on C3 equatorial; N8 on C7 equatorial", "relative_energy_kcal_per_mol": 0.05}
{"conformer": "3", "shape": "C1-C2-C3-C4 64°; C6-C7-N8-H23 55°; C2 on C3 equatorial; N8 on C7 equatorial", "relative_energy_kcal_per_mol": 0.25}
{"conformer": "4", "shape": "C1-C2-C3-C4 63°; C6-C7-N8-H23 -174°; C2 on C3 equatorial; N8 on C7 equatorial", "relative_energy_kcal_per_mol": 0.27}
{"conformer": "5", "shape": "C1-C2-C3-C4 -59°; C6-C7-N8-H23 -173°; C2 on C3 equatorial; N8 on C7 equatorial", "relative_energy_kcal_per_mol": 0.86}